Reaction enthalpies from bond strengths, computed (gas phase, 298.15 K, bond dissociation enthalpies in kcal/mol, machine-learned potential, ±0.5 kcal/mol)

COCC=C(C)c1ccc(C)cc1 + ammonia, N → CC(=CN)c1ccc(C)cc1 + dimethyl ether, COC: ΔH 6.0 kcal/mol
  broken: C-C in COCC=C(C)c1ccc(C)cc1 96.8, N-H in ammonia, N 107.2
  formed: C-N in CC(=CN)c1ccc(C)cc1 101.9, C-H in dimethyl ether, COC 96.1

N#CC(N)C[N+](=O)[O-] + hydrogen sulfide, S → N#CC(S)C[N+](=O)[O-] + ammonia, N: ΔH -1.3 kcal/mol
  broken: C-N in N#CC(N)C[N+](=O)[O-] 79.4, S-H in hydrogen sulfide, S 90.9
  formed: C-S in N#CC(S)C[N+](=O)[O-] 64.4, N-H in ammonia, N 107.2